Calculated isomers (gas phase, 298.15 K)

C9H11NO (±0.2 kcal/mol):

isomer: ΔH relative to the lowest isomer listed (kcal/mol)
N#CC/C=C/C=C/C=C/CO: 0.0
N#CC/C=C/C=C\C=C\CO: 1.2
N#CC/C=C/C=C/C=C\CO: 1.7
N#CC/C=C/C=C\C=C/CO: 3.2

C9H19N3O2 (±0.6 kcal/mol):

CC(=O)NCNC(=O)NCC(C)(C)C: 0.0
CC(=O)N[C@H](N)C(=O)NCC(C)(C)C: 2.7
CC(=O)NCNC(=O)[C@H](N)C(C)(C)C: 7.2
CC(=O)N[C@H](CC(C)C)C(=O)NCN: 10.4
CC(=O)NCN(N)[C@H]1CCC[C@@H](C)O1: 48.1
CO[C@H]1C[C@H](C)[C@](C)(NN)CN1C=O: 56.9
CCOC[C@H]1C[C@@H](NN)CN(C=O)C1: 63.3
NN[C@H]1CC[C@H](C=O)CCCN1CO: 76.9
CO[C@H]1C[C@H](/C=N/O)CN[C@@H]1N(C)C: 98.3

C7H12NOP (±0.2 kcal/mol):

CP(C)CO/C=C/CC#N: 0.0
CP(C)CO/C=C\CC#N: 0.1

C12H18O2Si (±0.7 kcal/mol):

C[Si](C)(C)c1cccc(CCC(=O)O)c1: 0.0
COC(=O)c1cccc(C[Si](C)(C)C)c1: 6.9
CC(=O)OCc1cccc([Si](C)(C)C)c1: 8.8
CC(=O)O[C@H](c1ccccc1)[Si](C)(C)C: 10.0
COc1ccc([SiH2]OCC2CCC2)cc1: 50.3

C10H11NO4 (±0.2 kcal/mol):

CO/C=C(\O)Cc1ccc([N+](=O)[O-])cc1: 0.0
CO/C=C(/O)Cc1ccc([N+](=O)[O-])cc1: 3.8

C5H4N2 (±0.17 kcal/mol):

N#C/C=C/CC#N: 0.0
N#C/C=C\CC#N: 0.5